Computed geometry (gas phase, Å, at the energy minimum)

**O=C[C@H]1C(=O)NC(=O)[C@@H]1C(=O)O, C6H5NO5**

Rotational constants (GHz): 1.246, 0.859, 0.637

17
C6H5NO5
O -2.652 1.298 0.147
O -1.011 1.225 -2.069
H 1.625 1.167 -2.079
C 0.637 -0.385 0.679
H -2.444 1.293 -0.804
O 0.061 -2.708 0.599
C 1.738 0.130 -0.241
O -1.612 0.709 2.020
C -0.661 -0.059 -0.031
O 2.924 0.041 -0.085
C -0.259 0.707 -1.275
H 0.716 0.134 1.637
C -1.675 0.695 0.824
H 1.798 -2.121 1.435
H -1.152 -0.982 -0.356
C 0.853 -1.867 0.934
N 1.112 0.724 -1.333

**O=C[C@H]1C(=O)NC(=O)[C@H]1C(F)F, C6H5F2NO3**

Rotational constants (GHz): 1.188, 1.012, 0.657

17
C6H5F2NO3
C 0.060 -0.416 -1.657
H -0.877 -1.737 -0.238
F 1.929 -0.220 0.472
C -0.216 -0.875 -0.222
H 0.219 1.521 -2.473
C -0.455 1.526 -0.481
C -0.833 0.369 0.434
N -0.014 0.970 -1.662
H 0.967 -1.669 1.440
H -0.512 1.723 2.156
F 1.696 -2.247 -0.317
C 1.095 -1.299 0.428
O 0.306 -1.100 -2.610
C -0.527 0.657 1.888
O -0.560 2.700 -0.240
H -1.925 0.309 0.379
O -0.353 -0.213 2.704

**O=C[C@H]1C(=O)NC(=O)[C@H]1CO, C6H7NO4**

Rotational constants (GHz): 1.506, 1.153, 0.796

18
C6H7NO4
C 1.122 0.966 -0.921
H 0.845 0.188 -2.856
H -1.630 -2.037 0.248
H 1.623 0.503 1.106
C -0.866 -1.566 0.883
C 0.367 -1.050 0.169
H -0.082 2.296 1.013
O 1.586 2.051 -1.159
C -0.379 1.246 1.015
H -0.606 0.925 2.031
C 0.758 0.412 0.453
N 0.787 0.014 -1.866
C 0.243 -1.141 -1.340
O -0.221 -2.055 -1.974
H -2.263 1.440 0.517
O -0.984 -1.494 2.081
O -1.484 1.022 0.148
H 1.183 -1.720 0.453

**O=C[C@H]1C(=O)NC(=O)[C@H]1O, C5H5NO4**

Rotational constants (GHz): 1.771, 1.470, 1.009

15
C5H5NO4
N -0.437 -1.378 0.882
C 0.636 -1.406 -0.008
C 1.142 0.037 -0.104
O 1.070 -2.385 -0.545
H 1.913 0.129 0.664
O -1.764 0.156 1.976
H -1.759 1.992 -0.574
C -0.077 0.863 0.345
H 0.159 1.751 0.927
O -0.943 0.699 -1.882
H 1.086 0.259 -2.002
H -0.890 -2.213 1.221
C -0.998 1.232 -0.799
O 1.742 0.378 -1.307
C -0.880 -0.114 1.206

**O=C[C@H]1C(=O)NC(=O)[C@@H]1O, C5H5NO4**

Rotational constants (GHz): 1.770, 1.307, 0.868

15
C5H5NO4
H 0.997 -1.189 -0.739
C 0.079 -0.220 0.951
O 1.075 -0.898 1.672
C -1.095 -1.519 -0.927
N 0.251 1.682 -0.416
H 1.173 -0.452 2.520
C 0.075 -0.652 -0.503
O 0.633 1.978 1.842
H 0.354 2.640 -0.712
O -0.013 0.752 -2.506
C 0.092 0.641 -1.314
H -0.913 -0.373 1.387
H -1.130 -1.759 -2.000
C 0.358 1.279 0.902
O -1.935 -1.910 -0.160

**O=C[C@H]1C(=O)NC(=O)[C@H]1c1ccco1, C9H7NO4**

Rotational constants (GHz): 1.013, 0.681, 0.516

21
C9H7NO4
O -0.657 -0.444 -3.272
N 1.307 -0.480 -2.067
H -0.098 2.342 3.388
H 0.611 -0.286 3.031
C -1.988 -0.712 -0.628
C -0.049 -0.664 -2.257
C -0.604 -1.232 -0.963
C -0.315 2.288 1.231
H 1.924 -0.172 -2.801
C 1.744 -0.720 -0.775
C 0.501 -0.991 0.084
C 0.332 0.428 2.277
O 2.887 -0.682 -0.407
O -2.497 -0.905 0.446
H 0.690 -1.851 0.720
H -2.505 -0.172 -1.435
H -0.634 3.246 0.867
H -0.721 -2.306 -1.134
C 0.250 0.193 0.947
O -0.139 1.321 0.285
C -0.040 1.800 2.462